Conformers (computed, gas phase, atoms numbered as in the SMILES, hydrogens last, machine-learned potential, ±0.1 kcal/mol)

O[C@H](c1ccc2ccccc2c1)N1CC[C@@H]2CCS[C@H]2CC1:

| conformer | shape | ΔE (kcal/mol) |
| --- | --- | --- |
| 1 | H23-O1-C2-C3 -65°; O1-C2-C3-C4 173°; O1-C2-N13-C14 -67° | 0.00 |
| 2 | H23-O1-C2-C3 171°; O1-C2-C3-C4 156°; O1-C2-N13-C14 66° | 0.34 |
| 3 | H23-O1-C2-C3 170°; O1-C2-C3-C4 -32°; O1-C2-N13-C14 69° | 0.60 |
| 4 | H23-O1-C2-C3 62°; O1-C2-C3-C4 -72°; O1-C2-N13-C14 178° | 0.80 |
| 5 | H23-O1-C2-C3 -63°; O1-C2-C3-C4 -14°; O1-C2-N13-C14 -66° | 1.06 |

O[C@H](c1ccc2ccccc2c1)c1ccccn1:

| conformer | shape | ΔE (kcal/mol) |
| --- | --- | --- |
| 1 | H19-O1-C2-C3 129°; O1-C2-C3-C4 -50°; O1-C2-C13-C14 176°; hydrogen bond O1-H···N18 1.93 Å | 0.00 |
| 2 | H19-O1-C2-C3 132°; O1-C2-C3-C4 144°; O1-C2-C13-C14 173°; hydrogen bond O1-H···N18 1.92 Å | 0.71 |
| 3 | H19-O1-C2-C3 126°; O1-C2-C3-C4 146°; O1-C2-C13-C14 -180°; hydrogen bond O1-H···N18 1.91 Å | 0.74 |

O[C@H](c1ccc2ccccc2c1)c1ccncn1:

| conformer | shape | ΔE (kcal/mol) |
| --- | --- | --- |
| 1 | H19-O1-C2-C3 133°; O1-C2-C3-C4 -51°; O1-C2-C13-C14 174°; hydrogen bond O1-H···N18 1.96 Å | 0.00 |
| 2 | H19-O1-C2-C3 140°; O1-C2-C3-C4 146°; O1-C2-C13-C14 167°; hydrogen bond O1-H···N18 1.96 Å | 0.64 |
| 3 | H19-O1-C2-C3 135°; O1-C2-C3-C4 146°; O1-C2-C13-C14 170°; hydrogen bond O1-H···N18 1.95 Å | 0.64 |

O[C@H](c1ccc2ccncc2c1)[C@H]1CC[C@H]2CCC[C@H]2CS1:

| conformer | shape | ΔE (kcal/mol) |
| --- | --- | --- |
| 1 | H23-O1-C2-C3 161°; O1-C2-C3-C4 -47°; O1-C2-C13-C14 179° | 0.00 |
| 2 | H23-O1-C2-C3 164°; O1-C2-C3-C4 141°; O1-C2-C13-C14 173° | 2.08 |
| 3 | H23-O1-C2-C3 166°; O1-C2-C3-C4 -50°; O1-C2-C13-C14 173° | 2.78 |
| 4 | H23-O1-C2-C3 -56°; O1-C2-C3-C4 150°; O1-C2-C13-C14 62° | 3.01 |
| 5 | H23-O1-C2-C3 165°; O1-C2-C3-C4 146°; O1-C2-C13-C14 174° | 3.17 |

O[C@H](c1ccc2ccncc2c1)[C@H]1CC[C@@H]2CCC[C@@H]2CS1:

| conformer | shape | ΔE (kcal/mol) |
| --- | --- | --- |
| 1 | H23-O1-C2-C3 171°; O1-C2-C3-C4 -49°; O1-C2-C13-C14 180° | 0.00 |
| 2 | H23-O1-C2-C3 161°; O1-C2-C3-C4 -47°; O1-C2-C13-C14 179° | 0.12 |
| 3 | H23-O1-C2-C3 165°; O1-C2-C3-C4 -48°; O1-C2-C13-C14 175° | 1.50 |
| 4 | H23-O1-C2-C3 165°; O1-C2-C3-C4 -48°; O1-C2-C13-C14 175° | 1.50 |
| 5 | H23-O1-C2-C3 161°; O1-C2-C3-C4 -49°; O1-C2-C13-C14 178° | 3.54 |

O[C@H](c1ccc2cn[nH]c2c1)[C@]1(OC2CCCCC2)COSC1:

| conformer | shape | ΔE (kcal/mol) |
| --- | --- | --- |
| 1 | H24-O1-C2-C3 172°; O1-C2-C3-C4 -32°; O1-C2-C12-O13 -57°; C2-C12-O13-C14 172°; C12-O13-C14-C15 -136°; O13 on C14 equatorial; hydrogen bond O1-H···O13 2.10 Å | 0.00 |
| 2 | H24-O1-C2-C3 166°; O1-C2-C3-C4 154°; O1-C2-C12-O13 -55°; C2-C12-O13-C14 -75°; C12-O13-C14-C15 -109°; O13 on C14 equatorial; hydrogen bond O1-H···O13 2.15 Å | 0.54 |
| 3 | H24-O1-C2-C3 -55°; O1-C2-C3-C4 157°; O1-C2-C12-O13 -171°; C2-C12-O13-C14 176°; C12-O13-C14-C15 -138°; O13 on C14 equatorial | 0.61 |
| 4 | H24-O1-C2-C3 -51°; O1-C2-C3-C4 -31°; O1-C2-C12-O13 -173°; C2-C12-O13-C14 176°; C12-O13-C14-C15 -139°; O13 on C14 equatorial | 0.67 |
| 5 | H24-O1-C2-C3 85°; O1-C2-C3-C4 -28°; O1-C2-C12-O13 -166°; C2-C12-O13-C14 -148°; C12-O13-C14-C15 -73°; O13 on C14 equatorial; hydrogen bond O1-H···O21 2.02 Å | 2.86 |